## Calculated acidities (gas phase, 298.15 K, machine-learned potential, ±0.5 kcal/mol)

### CSCC(=O)OCC=O

| ion formed | atom | deprotonation enthalpy (kcal/mol) |
| --- | --- | --- |
| CS[CH-]C(=O)OCC=O | C | 350.0 |
| CSCC(=O)O[CH-]C=O | C | 354.1 |

### CC(=O)OCC(=O)F

| ion formed | atom | deprotonation enthalpy (kcal/mol) |
| --- | --- | --- |
| CC(=O)O[CH-]C(=O)F | C | 352.2 |
| [CH2-]C(=O)OCC(=O)F | C | 360.9 |

### CC(=O)C1CCN(N)C1

| ion formed | atom | deprotonation enthalpy (kcal/mol) |
| --- | --- | --- |
| [CH2-]C(=O)C1CCN(N)C1 | C | 362.3 |
| CC(=O)[C-]1CCN(N)C1 | C | 363.8 |
| CC(=O)C1CCN([NH-])C1 | N | 384.1 |

### C=CCC(COC)=NO

| ion formed | atom | deprotonation enthalpy (kcal/mol) |
| --- | --- | --- |
| C=CCC(COC)=N[O-] | O | 355.6 |

### NCc1cccs1

| ion formed | atom | deprotonation enthalpy (kcal/mol) |
| --- | --- | --- |
| [NH-]Cc1cccs1 | N | 389.1 |